Calculated positions (Å), molecules relaxed and distorted. Atoms in the order of the SMILES, hydrogens last

**O=[N+]([O-])c1ccc(/C=C/C=N\[C@H]2CO2)cc1**

Relaxed:
O1: at (2.828, 2.489, -4.556)
N2: at (2.706, 2.661, -3.352)
O3: at (3.231, 3.565, -2.719)
C4: at (1.865, 1.713, -2.613)
C5: at (1.270, 0.670, -3.301)
C6: at (0.476, -0.219, -2.592)
C7: at (0.271, -0.068, -1.217)
C8: at (-0.589, -1.028, -0.524)
C9: at (-1.026, -0.926, 0.743)
C10: at (-1.894, -1.969, 1.285)
N11: at (-2.448, -2.060, 2.432)
C12: at (-2.268, -1.097, 3.450)
C13: at (-1.275, -1.294, 4.498)
O14: at (-1.107, -0.256, 3.517)
C15: at (0.899, 0.995, -0.554)
C16: at (1.696, 1.890, -1.246)
H17: at (1.432, 0.569, -4.363)
H18: at (0.003, -1.041, -3.112)
H19: at (-0.900, -1.888, -1.109)
H20: at (-0.764, -0.092, 1.374)
H21: at (-2.115, -2.783, 0.594)
H22: at (-3.192, -0.592, 3.703)
H23: at (-1.471, -0.945, 5.503)
H24: at (-0.585, -2.122, 4.399)
H25: at (0.771, 1.118, 0.512)
H26: at (2.188, 2.711, -0.750)

2.182 eV higher:
O1: at (2.849, 2.437, -4.527)
N2: at (2.744, 2.668, -3.336)
O3: at (3.178, 3.582, -2.746)
C4: at (1.939, 1.766, -2.576)
C5: at (1.261, 0.606, -3.271)
C6: at (0.460, -0.196, -2.641)
C7: at (0.278, -0.061, -1.217)
C8: at (-0.605, -1.067, -0.501)
C9: at (-1.032, -0.962, 0.750)
C10: at (-1.935, -2.082, 1.304)
N11: at (-2.449, -2.063, 2.383)
C12: at (-2.304, -1.160, 3.446)
C13: at (-1.280, -1.321, 4.514)
O14: at (-1.071, -0.267, 3.511)
C15: at (0.923, 1.000, -0.585)
C16: at (1.707, 1.903, -1.146)
H17: at (1.369, 0.608, -4.347)
H18: at (-0.044, -0.982, -3.129)
H19: at (-0.945, -1.813, -1.138)
H20: at (-0.774, -0.104, 1.381)
H21: at (-2.074, -2.745, 0.624)
H22: at (-3.142, -0.642, 3.683)
H23: at (-1.530, -0.952, 5.506)
H24: at (-0.555, -2.132, 4.423)
H25: at (0.703, 1.130, 0.477)
H26: at (2.158, 2.700, -0.731)

**CC(=O)N[C@H](O)/C=C\C(=O)c1ccccc1**

0.965 eV higher:
C1: at (2.887, -1.008, 3.424)
C2: at (2.342, 0.270, 2.938)
O3: at (2.010, 1.228, 3.667)
N4: at (2.306, 0.396, 1.517)
C5: at (1.647, 1.611, 0.976)
O6: at (2.157, 2.735, 1.395)
C7: at (0.172, 1.545, 1.174)
C8: at (-0.737, 0.815, 0.402)
C9: at (-0.339, -0.105, -0.646)
O10: at (0.782, -0.567, -0.752)
C11: at (-1.322, -0.477, -1.685)
C12: at (-2.571, 0.264, -1.845)
C13: at (-3.460, -0.128, -2.775)
C14: at (-3.223, -1.200, -3.588)
C15: at (-1.980, -1.943, -3.447)
C16: at (-1.070, -1.540, -2.499)
H17: at (3.822, -0.773, 4.012)
H18: at (3.104, -1.740, 2.688)
H19: at (2.181, -1.405, 4.158)
H20: at (2.358, -0.401, 0.990)
H21: at (1.851, 1.487, -0.111)
H22: at (2.156, 2.651, 2.355)
H23: at (-0.216, 2.178, 1.949)
H24: at (-1.744, 0.934, 0.666)
H25: at (-2.774, 1.136, -1.177)
H26: at (-4.396, 0.448, -2.896)
H27: at (-3.928, -1.484, -4.403)
H28: at (-1.782, -2.782, -4.133)
H29: at (-0.169, -2.082, -2.347)

Relaxed:
C1: at (2.896, -1.000, 3.454)
C2: at (2.347, 0.291, 2.910)
O3: at (2.011, 1.212, 3.652)
N4: at (2.275, 0.396, 1.566)
C5: at (1.644, 1.558, 0.947)
O6: at (2.201, 2.749, 1.411)
C7: at (0.149, 1.529, 1.168)
C8: at (-0.732, 0.820, 0.449)
C9: at (-0.340, -0.091, -0.650)
O10: at (0.796, -0.544, -0.728)
C11: at (-1.364, -0.464, -1.667)
C12: at (-2.555, 0.248, -1.823)
C13: at (-3.466, -0.123, -2.806)
C14: at (-3.198, -1.210, -3.628)
C15: at (-2.012, -1.924, -3.477)
C16: at (-1.097, -1.549, -2.506)
H17: at (3.820, -0.785, 3.987)
H18: at (3.091, -1.737, 2.680)
H19: at (2.184, -1.401, 4.172)
H20: at (2.351, -0.422, 0.988)
H21: at (1.859, 1.494, -0.116)
H22: at (2.164, 2.691, 2.378)
H23: at (-0.211, 2.163, 1.968)
H24: at (-1.784, 0.906, 0.678)
H25: at (-2.766, 1.105, -1.199)
H26: at (-4.381, 0.439, -2.929)
H27: at (-3.911, -1.501, -4.387)
H28: at (-1.803, -2.768, -4.117)
H29: at (-0.166, -2.081, -2.379)

**COCC(=S)C[C@H]1CO1**

0.201 eV higher:
C1: at (-0.148, -2.582, -0.890)
O2: at (0.116, -1.676, 0.165)
C3: at (-1.075, -0.952, 0.500)
C4: at (-0.734, 0.170, 1.439)
S5: at (-1.705, 0.575, 2.616)
C6: at (0.501, 0.900, 1.119)
C7: at (0.282, 1.863, 0.024)
C8: at (1.243, 2.115, -1.054)
O9: at (0.106, 1.322, -1.320)
H10: at (-0.408, -2.100, -1.815)
H11: at (-0.917, -3.348, -0.598)
H12: at (0.803, -3.110, -1.066)
H13: at (-1.490, -0.504, -0.450)
H14: at (-1.868, -1.580, 0.908)
H15: at (0.832, 1.433, 2.012)
H16: at (1.315, 0.242, 0.817)
H17: at (-0.419, 2.654, 0.223)
H18: at (1.285, 3.089, -1.551)
H19: at (2.167, 1.563, -0.988)

Relaxed:
C1: at (-0.130, -2.609, -0.884)
O2: at (0.105, -1.689, 0.160)
C3: at (-1.061, -0.961, 0.466)
C4: at (-0.727, 0.150, 1.425)
S5: at (-1.741, 0.562, 2.621)
C6: at (0.533, 0.912, 1.123)
C7: at (0.277, 1.884, -0.002)
C8: at (1.266, 2.112, -1.053)
O9: at (0.103, 1.317, -1.304)
H10: at (-0.437, -2.090, -1.796)
H11: at (-0.906, -3.329, -0.606)
H12: at (0.801, -3.137, -1.062)
H13: at (-1.465, -0.497, -0.445)
H14: at (-1.830, -1.605, 0.900)
H15: at (0.840, 1.468, 2.007)
H16: at (1.316, 0.216, 0.823)
H17: at (-0.427, 2.677, 0.224)
H18: at (1.288, 3.062, -1.572)
H19: at (2.195, 1.558, -1.024)

**FC(F)(F)[C@H]1CC[C@H](CCl)C1**

Relaxed:
F1: at (-0.548, -2.016, 1.700)
C2: at (0.655, -1.446, 1.873)
F3: at (1.560, -2.434, 1.870)
F4: at (0.659, -0.911, 3.102)
C5: at (0.949, -0.415, 0.818)
C6: at (1.026, -1.042, -0.591)
C7: at (0.330, -0.026, -1.492)
C8: at (-0.819, 0.475, -0.616)
C9: at (-1.473, 1.717, -1.169)
Cl10: at (-2.832, 2.260, -0.140)
C11: at (-0.152, 0.667, 0.748)
H12: at (1.904, 0.023, 1.100)
H13: at (2.048, -1.260, -0.888)
H14: at (0.470, -1.980, -0.607)
H15: at (1.004, 0.805, -1.718)
H16: at (-0.004, -0.454, -2.436)
H17: at (-1.571, -0.314, -0.541)
H18: at (-0.767, 2.546, -1.215)
H19: at (-1.887, 1.544, -2.159)
H20: at (0.306, 1.657, 0.791)
H21: at (-0.858, 0.603, 1.573)

0.610 eV higher:
F1: at (-0.548, -2.016, 1.700)
C2: at (0.655, -1.446, 1.873)
F3: at (1.560, -2.434, 1.870)
F4: at (0.659, -0.911, 3.102)
C5: at (0.949, -0.415, 0.818)
C6: at (1.149, -1.070, -0.626)
C7: at (0.330, -0.026, -1.492)
C8: at (-0.819, 0.475, -0.616)
C9: at (-1.473, 1.717, -1.169)
Cl10: at (-2.832, 2.260, -0.140)
C11: at (-0.152, 0.667, 0.748)
H12: at (1.904, 0.023, 1.100)
H13: at (2.048, -1.260, -0.888)
H14: at (0.470, -1.980, -0.607)
H15: at (1.004, 0.805, -1.718)
H16: at (-0.004, -0.454, -2.436)
H17: at (-1.571, -0.314, -0.541)
H18: at (-0.767, 2.546, -1.215)
H19: at (-1.887, 1.544, -2.159)
H20: at (0.306, 1.657, 0.791)
H21: at (-0.858, 0.603, 1.573)